**Electron affinities of radicals (calculated, isolated molecules, 298.15 K, ±0.5 kcal/mol)**

radical: anion | electron affinity (kcal/mol)
- CC(=O)[CH]n1cccc1: CC(=O)[CH-]n1cccc1 | 44.1
- [CH2]C(=O)Cn1cccc1: [CH2-]C(=O)Cn1cccc1 | 50.0